**Tautomeric equilibria (computed, isolated molecules, 298.15 K, ±0.3 to 0.9 kcal/mol)**

tautomer A: tautomer B | ΔH (A to B) (kcal/mol) | ΔG (A to B) (kcal/mol)
- CSc1cn[nH]c1NN: CSc1c[nH]nc1NN | -1.6 | -1.6
- CSc1cn[nH]c1NN: CSC1C=NN=C1NN | 14.0 | 14.0
- CSc1cn[nH]c1NN: CSc1c[nH][nH]c1=NN | 15.6 | 16.2
- CSc1cn[nH]c1NN: CSC1C=NNC1=NN | 10.5 | 11.1
- CSc1cn[nH]n1: CSc1cnn[nH]1 | 4.6 | 4.6
- CSc1cn[nH]n1: CSc1c[nH]nn1 | 3.8 | 3.8
- CSc1cnc(C(C)(C)C)c(C(N)=O)n1: CSc1cnc(C(C)(C)C)c(C(=N)O)n1 | 13.0 | 13.7
- CSc1cnc(C(C)S(=O)(=O)c2cc[nH]n2)cc1S(N)(=O)=O: CSc1cnc(C(C)S(=O)(=O)c2ccn[nH]2)cc1S(N)(=O)=O | -0.4 | -0.6
- CSc1cnc(NC(=O)c2nnncc2CN)[nH]1: CSc1c[nH]c(N=C(O)c2nnncc2CN)n1 | 9.3 | 9.6
- CSc1cnc(NC(=O)c2nnncc2CN)[nH]1: CSc1c[nH]c(NC(=O)c2nnncc2CN)n1 | 0.8 | 0.8
- CSc1cnc(NC(=O)c2nnncc2CN)[nH]1: CSc1cnc(N=C(O)c2nnncc2CN)[nH]1 | 9.0 | 9.1
- CSc1cnc(NC(=O)c2nnncc2CN)[nH]1: CSc1c[nH]c(=NC(=O)c2nnncc2CN)[nH]1 | 7.7 | 7.6
- CSc1cnccc1NC(=O)c1ccc2ccccc2c1: CSc1cnccc1N=C(O)c1ccc2ccccc2c1 | 12.1 | 12.0
- CSc1cnccc1NC(=O)c1ccc2ccccc2c1: CSc1c[nH]ccc1=NC(=O)c1ccc2ccccc2c1 | 16.3 | 16.4